## Electron affinities of radicals (calculated, isolated molecules, 298.15 K, from a machine-learned potential, ±2 kJ/mol)

radical,anion,electron affinity (kJ/mol)
N#C[CH]C(N)C[N+](=O)[O-],N#C[CH-]C(N)C[N+](=O)[O-],214.3
N#CCC([NH])C[N+](=O)[O-],N#CCC([NH-])C[N+](=O)[O-],210.4